Conformers, calculated (isolated molecules, atoms numbered as in the SMILES, hydrogens last, ±0.004 eV)

C#CCOC(=N)CC(C)C

{"conformer": "1", "shape": "C2-C3-O4-C5 179°; C3-O4-C5-N6 0°; O4-C5-C7-C8 60°; C5-C7-C8-C9 -177°", "energy_above_the_lowest_ev": 0.000}
{"conformer": "2", "shape": "C2-C3-O4-C5 79°; C3-O4-C5-N6 5°; O4-C5-C7-C8 62°; C5-C7-C8-C9 58°", "energy_above_the_lowest_ev": 0.010}
{"conformer": "3", "shape": "C2-C3-O4-C5 178°; C3-O4-C5-N6 1°; O4-C5-C7-C8 102°; C5-C7-C8-C9 -60°", "energy_above_the_lowest_ev": 0.031}
{"conformer": "4", "shape": "C2-C3-O4-C5 -179°; C3-O4-C5-N6 -1°; O4-C5-C7-C8 -89°; C5-C7-C8-C9 -64°", "energy_above_the_lowest_ev": 0.047}

C=C(C)/C=C\C=C/NC(C)=O

{"conformer": "1", "shape": "C1-C2-C4-C5 180°; C4-C5-C6-C7 174°; C6-C7-N8-C9 178°; C7-N8-C9-C10 175°", "energy_above_the_lowest_ev": 0.000}
{"conformer": "2", "shape": "C1-C2-C4-C5 154°; C4-C5-C6-C7 -48°; C6-C7-N8-C9 -179°; C7-N8-C9-C10 180°", "energy_above_the_lowest_ev": 0.023}
{"conformer": "3", "shape": "C1-C2-C4-C5 152°; C4-C5-C6-C7 -47°; C6-C7-N8-C9 -179°; C7-N8-C9-C10 -178°", "energy_above_the_lowest_ev": 0.025}
{"conformer": "4", "shape": "C1-C2-C4-C5 -180°; C4-C5-C6-C7 -175°; C6-C7-N8-C9 -177°; C7-N8-C9-C10 1°", "energy_above_the_lowest_ev": 0.055}
{"conformer": "5", "shape": "C1-C2-C4-C5 43°; C4-C5-C6-C7 -172°; C6-C7-N8-C9 -176°; C7-N8-C9-C10 1°", "energy_above_the_lowest_ev": 0.065}

C=C(C)/C=C\C=C\NC(C)=O

{"conformer": "1", "shape": "C1-C2-C4-C5 -180°; C4-C5-C6-C7 -180°; C6-C7-N8-C9 -180°; C7-N8-C9-C10 178°", "energy_above_the_lowest_ev": 0.000}
{"conformer": "2", "shape": "C1-C2-C4-C5 46°; C4-C5-C6-C7 -177°; C6-C7-N8-C9 180°; C7-N8-C9-C10 -178°", "energy_above_the_lowest_ev": 0.014}
{"conformer": "3", "shape": "C1-C2-C4-C5 -179°; C4-C5-C6-C7 180°; C6-C7-N8-C9 180°; C7-N8-C9-C10 0°", "energy_above_the_lowest_ev": 0.052}
{"conformer": "4", "shape": "C1-C2-C4-C5 180°; C4-C5-C6-C7 -180°; C6-C7-N8-C9 1°; C7-N8-C9-C10 178°", "energy_above_the_lowest_ev": 0.062}
{"conformer": "5", "shape": "C1-C2-C4-C5 46°; C4-C5-C6-C7 -177°; C6-C7-N8-C9 178°; C7-N8-C9-C10 1°", "energy_above_the_lowest_ev": 0.071}